Distorted molecules, calculated positions (Å) and forces (eV/Å, ±0.009). Atoms in the order of the SMILES, hydrogens last

C=C[SiH2]OCc1ccco1

Energy above the relaxed shape: 1.110 eV

atom x y z Fx Fy Fz
C1 0.295 -2.189 -0.559 -0.166 -0.274 -0.099
C2 1.425 -1.576 -0.930 -1.435 -0.562 -1.052
Si3 2.010 -0.201 0.019 5.895 -2.322 0.984
O4 1.413 0.057 1.463 -1.477 0.708 1.111
C5 0.500 1.146 1.532 -0.454 0.303 0.520
C6 -0.670 0.978 0.636 -0.044 -0.037 0.085
C7 -0.988 1.502 -0.576 0.023 0.015 -0.070
C8 -2.222 0.895 -0.968 -0.014 -0.022 -0.026
C9 -2.555 0.048 0.035 0.032 0.044 0.011
O10 -1.625 0.086 1.025 0.008 -0.005 -0.001
H11 -0.191 -1.953 0.379 -0.079 0.057 -0.060
H12 -0.179 -2.939 -1.179 0.084 -0.191 0.120
H13 1.868 -1.856 -1.883 0.077 0.111 0.123
H14 3.583 -0.805 0.558 -2.088 0.834 -0.910
H15 2.473 0.939 -0.677 -0.330 1.263 -0.771
H16 1.002 2.078 1.264 0.012 0.003 0.033
H17 0.172 1.212 2.567 -0.024 0.061 0.003
H18 -0.407 2.225 -1.121 -0.011 0.019 0.000
H19 -2.782 1.066 -1.870 0.002 0.001 -0.005
H20 -3.386 -0.612 0.197 -0.007 -0.009 0.002

CC(=O)Cc1nccc(CN)n1

Energy above the relaxed shape: 0.182 eV

atom x y z Fx Fy Fz
C1 2.040 -1.027 3.141 -0.018 0.014 0.020
C2 1.518 -0.394 1.877 -0.030 -0.011 0.017
O3 2.210 -0.230 0.901 0.026 0.014 -0.021
C4 0.053 0.020 1.908 0.001 -0.015 0.018
C5 -0.378 0.626 0.612 -0.013 -0.045 0.001
N6 -0.355 1.958 0.530 0.009 0.034 0.017
C7 -0.694 2.473 -0.652 -0.001 -0.022 -0.028
C8 -1.044 1.683 -1.735 0.008 -0.009 0.013
C9 -1.042 0.307 -1.543 -0.002 0.017 0.035
C10 -1.391 -0.671 -2.636 0.015 -0.036 0.095
N11 -0.411 -1.729 -2.833 0.377 -1.521 2.545
N12 -0.716 -0.222 -0.359 -0.010 0.023 -0.024
H13 3.101 -1.229 3.042 0.010 -0.006 -0.004
H14 1.502 -1.956 3.332 0.004 0.002 -0.001
H15 1.861 -0.369 3.992 0.007 -0.009 -0.012
H16 -0.084 0.733 2.721 -0.003 0.006 -0.001
H17 -0.543 -0.867 2.129 0.008 0.010 -0.008
H18 -0.678 3.553 -0.728 0.001 0.015 0.003
H19 -1.304 2.117 -2.689 -0.002 0.009 -0.005
H20 -2.347 -1.133 -2.386 0.004 0.000 0.002
H21 -1.529 -0.134 -3.575 0.023 -0.014 -0.001
H22 0.476 -1.325 -3.107 0.058 -0.014 0.111
H23 -0.229 -2.227 -1.853 -0.470 1.557 -2.772